Reaction thermochemistry, computed (gas phase, 298.15 K, from a machine-learned potential, ±0.5 kcal/mol)

reaction: type; heat of reaction (kcal/mol)
- O=C(O)CC=CC[SiH3] + ClCl = O=C(O)CC=CC([SiH3])Cl + Cl: chlorination of a saturated carbon; -26.9
- O=CC=CC[SiH3] + CO = COC(O)C=CC[SiH3]: addition of methanol to the carbonyl group; -7.2
- OC=CC[SiH3] + C = C=CO + CC[SiH3]: exchange of groups with methane; 4.9
- [SiH3]C=CC[SiH3] + ClCl = [SiH3]C=CC([SiH3])Cl + Cl: chlorination of a saturated carbon; -26.8
- [SiH3]CC=CBr + C = C=CBr + CC[SiH3]: exchange of groups with methane; 7.5
- [SiH3]CC=CC1CCC1 + Br = [SiH3]CCC(Br)C1CCC1: addition of hydrogen bromide to the C=C bond; -17.2
- [SiH3]CC=CC1CO1 + O = OCC(O)C=CC[SiH3]: opening of the epoxide with water; -21.7
- [SiH3]CC=CS + O = OC(C[SiH3])CS: addition of water to the C=C bond; -10.6